Bond strengths (computed, gas phase, 298.15 K, ±0.5 kcal/mol)

CCCNS(=O)(=O)CC(F)(F)F:

| bond | radicals formed | bond dissociation enthalpy (kcal/mol) |
| --- | --- | --- |
| C-C | [CH3] + [CH2]CNS(=O)(=O)CC(F)(F)F | 90.5 |
| C-C | [CH2]C + [CH2]NS(=O)(=O)CC(F)(F)F | 85.0 |
| C-N | [CH2]CC + [NH]S(=O)(=O)CC(F)(F)F | 91.3 |
| N-S | CCC[NH] + O=[S](=O)CC(F)(F)F | 77.0 |
| C-S | CCCN[S](=O)=O + [CH2]C(F)(F)F | 70.8 |
| C-C | [CH2]S(=O)(=O)NCCC + F[C](F)F | 97.1 |
| C-F | CCCNS(=O)(=O)C[C](F)F + [F] | 125.8 |
| C-H | [CH2]CCNS(=O)(=O)CC(F)(F)F + [H] | 101.8 |
| C-H | C[CH]CNS(=O)(=O)CC(F)(F)F + [H] | 99.4 |
| C-H | CC[CH]NS(=O)(=O)CC(F)(F)F + [H] | 94.6 |
| N-H | CCC[N]S(=O)(=O)CC(F)(F)F + [H] | 101.2 |
| C-H | CCCNS(=O)(=O)[CH]C(F)(F)F + [H] | 103.4 |

CCCNS(=O)(=O)CC(N)=O:

| bond | radicals formed | bond dissociation enthalpy (kcal/mol) |
| --- | --- | --- |
| C-C | [CH3] + [CH2]CNS(=O)(=O)CC(N)=O | 89.7 |
| C-C | [CH2]C + [CH2]NS(=O)(=O)CC(N)=O | 85.3 |
| C-N | [CH2]CC + [NH]S(=O)(=O)CC(N)=O | 91.9 |
| N-S | CCC[NH] + NC(=O)C[S](=O)=O | 76.7 |
| C-S | CCCN[S](=O)=O + [CH2]C(N)=O | 71.1 |
| C-C | [CH2]S(=O)(=O)NCCC + N[C]=O | 89.8 |
| C-N | CCCNS(=O)(=O)C[C]=O + [NH2] | 102.2 |
| C-H | [CH2]CCNS(=O)(=O)CC(N)=O + [H] | 100.2 |
| C-H | C[CH]CNS(=O)(=O)CC(N)=O + [H] | 98.9 |
| C-H | CC[CH]NS(=O)(=O)CC(N)=O + [H] | 94.8 |
| N-H | CCC[N]S(=O)(=O)CC(N)=O + [H] | 101.1 |
| C-H | CCCNS(=O)(=O)[CH]C(N)=O + [H] | 98.5 |
| N-H | CCCNS(=O)(=O)CC([NH])=O + [H] | 114.0 |

CCCNS(=O)(=O)CCC:

| bond | radicals formed | bond dissociation enthalpy (kcal/mol) |
| --- | --- | --- |
| C-C | [CH3] + [CH2]CNS(=O)(=O)CCC | 90.5 |
| C-C | [CH2]C + [CH2]NS(=O)(=O)CCC | 84.7 |
| C-N | [CH2]CC + CCCS([NH])(=O)=O | 88.5 |
| N-S | CCC[NH] + CCC[S](=O)=O | 74.4 |
| C-S | CCCN[S](=O)=O + [CH2]CC | 74.9 |
| C-C | [CH2]S(=O)(=O)NCCC + [CH2]C | 92.0 |
| C-C | [CH2]CS(=O)(=O)NCCC + [CH3] | 89.6 |
| C-H | [CH2]CCNS(=O)(=O)CCC + [H] | 101.4 |
| C-H | C[CH]CNS(=O)(=O)CCC + [H] | 99.0 |
| C-H | CC[CH]NS(=O)(=O)CCC + [H] | 94.5 |
| N-H | CCC[N]S(=O)(=O)CCC + [H] | 99.9 |
| C-H | CC[CH]S(=O)(=O)NCCC + [H] | 100.2 |
| C-H | C[CH]CS(=O)(=O)NCCC + [H] | 97.7 |
| C-H | [CH2]CCS(=O)(=O)NCCC + [H] | 102.0 |